**Enthalpies of homolysis, calculated (gas phase, 298.15 K, ±2 kJ/mol)**

CC(=O)C(Br)NC(=O)c1ccccc1:

{"bond": "C-H", "radicals_formed": "CC(=O)C(Br)NC(=O)c1cc[c]cc1 + [H] (hydrogen atom)", "enthalpy_of_homolysis_kj_per_mol": 472.7}
{"bond": "C-H", "radicals_formed": "CC(=O)C(Br)NC(=O)c1c[c]ccc1 + [H] (hydrogen atom)", "enthalpy_of_homolysis_kj_per_mol": 472.2}
{"bond": "C-H", "radicals_formed": "CC(=O)C(Br)NC(=O)c1[c]cccc1 + [H] (hydrogen atom)", "enthalpy_of_homolysis_kj_per_mol": 464.8}
{"bond": "N-H", "radicals_formed": "CC(=O)C(Br)[N]C(=O)c1ccccc1 + [H] (hydrogen atom)", "enthalpy_of_homolysis_kj_per_mol": 457.6}
{"bond": "C-C", "radicals_formed": "CC(=O)C(Br)N[C]=O + [c]1ccccc1 (phenyl radical)", "enthalpy_of_homolysis_kj_per_mol": 432.5}
{"bond": "C-N", "radicals_formed": "CC(=O)C([NH])Br + O=[C]c1ccccc1", "enthalpy_of_homolysis_kj_per_mol": 407.5}
{"bond": "C-H", "radicals_formed": "[CH2]C(=O)C(Br)NC(=O)c1ccccc1 + [H] (hydrogen atom)", "enthalpy_of_homolysis_kj_per_mol": 402.1}
{"bond": "C-C", "radicals_formed": "[CH3] (methyl radical) + O=[C]C(Br)NC(=O)c1ccccc1", "enthalpy_of_homolysis_kj_per_mol": 374.6}
{"bond": "C-N", "radicals_formed": "CC(=O)[CH]Br + [NH]C(=O)c1ccccc1", "enthalpy_of_homolysis_kj_per_mol": 372.0}
{"bond": "C-H", "radicals_formed": "CC(=O)[C](Br)NC(=O)c1ccccc1 + [H] (hydrogen atom)", "enthalpy_of_homolysis_kj_per_mol": 367.8}
{"bond": "C-C", "radicals_formed": "C[C]=O (acetyl radical) + O=C(N[CH]Br)c1ccccc1", "enthalpy_of_homolysis_kj_per_mol": 335.7}
{"bond": "C-Br", "radicals_formed": "CC(=O)[CH]NC(=O)c1ccccc1 + [Br] (bromine atom)", "enthalpy_of_homolysis_kj_per_mol": 215.7}

CC(=O)C(C)NC(=O)c1ccccc1:

{"bond": "C-H", "radicals_formed": "CC(=O)C(C)NC(=O)c1cc[c]cc1 + [H] (hydrogen atom)", "enthalpy_of_homolysis_kj_per_mol": 472.0}
{"bond": "C-H", "radicals_formed": "CC(=O)C(C)NC(=O)c1c[c]ccc1 + [H] (hydrogen atom)", "enthalpy_of_homolysis_kj_per_mol": 471.6}
{"bond": "C-H", "radicals_formed": "CC(=O)C(C)NC(=O)c1[c]cccc1 + [H] (hydrogen atom)", "enthalpy_of_homolysis_kj_per_mol": 465.4}
{"bond": "N-H", "radicals_formed": "CC(=O)C(C)[N]C(=O)c1ccccc1 + [H] (hydrogen atom)", "enthalpy_of_homolysis_kj_per_mol": 452.3}
{"bond": "C-H", "radicals_formed": "[CH2]C(NC(=O)c1ccccc1)C(C)=O + [H] (hydrogen atom)", "enthalpy_of_homolysis_kj_per_mol": 430.4}
{"bond": "C-C", "radicals_formed": "CC(=O)C(C)N[C]=O + [c]1ccccc1 (phenyl radical)", "enthalpy_of_homolysis_kj_per_mol": 426.7}
{"bond": "C-N", "radicals_formed": "CC(=O)C(C)[NH] + O=[C]c1ccccc1", "enthalpy_of_homolysis_kj_per_mol": 413.0}
{"bond": "C-H", "radicals_formed": "[CH2]C(=O)C(C)NC(=O)c1ccccc1 + [H] (hydrogen atom)", "enthalpy_of_homolysis_kj_per_mol": 402.5}
{"bond": "C-N", "radicals_formed": "C[CH]C(C)=O + [NH]C(=O)c1ccccc1", "enthalpy_of_homolysis_kj_per_mol": 367.9}
{"bond": "C-C", "radicals_formed": "[CH3] (methyl radical) + CC([C]=O)NC(=O)c1ccccc1", "enthalpy_of_homolysis_kj_per_mol": 365.1}
{"bond": "C-H", "radicals_formed": "C[C](NC(=O)c1ccccc1)C(C)=O + [H] (hydrogen atom)", "enthalpy_of_homolysis_kj_per_mol": 339.8}
{"bond": "C-C", "radicals_formed": "C[C]=O (acetyl radical) + C[CH]NC(=O)c1ccccc1", "enthalpy_of_homolysis_kj_per_mol": 327.5}
{"bond": "C-C", "radicals_formed": "CC(=O)[CH]NC(=O)c1ccccc1 + [CH3] (methyl radical)", "enthalpy_of_homolysis_kj_per_mol": 300.6}